Conformers, computed (isolated molecules, atoms numbered as in the SMILES, hydrogens last, machine-learned potential, ±0.4 kJ/mol)

**CN(C)C[C@@H](Cl)P(C)C**

conformer  shape                                                   relative energy (kJ/mol)
1          C1-N2-C4-C5 -157°; N2-C4-C5-Cl6 -84°; C4-C5-P7-C8 -86°  0.0
2          C1-N2-C4-C5 -172°; N2-C4-C5-Cl6 58°; C4-C5-P7-C8 -74°   0.6
3          C1-N2-C4-C5 167°; N2-C4-C5-Cl6 91°; C4-C5-P7-C8 -70°    3.5
4          C1-N2-C4-C5 67°; N2-C4-C5-Cl6 60°; C4-C5-P7-C8 74°      4.9
5          C1-N2-C4-C5 -71°; N2-C4-C5-Cl6 77°; C4-C5-P7-C8 -71°    5.3

**CN(C)C[C@@H](Cl)c1ccc(C(F)(F)F)cc1**

conformer  shape                                                                        relative energy (kJ/mol)
1          C1-N2-C4-C5 158°; N2-C4-C5-Cl6 175°; C4-C5-C7-C8 108°; C9-C10-C11-F12 158°   0.0
2          C1-N2-C4-C5 100°; N2-C4-C5-Cl6 175°; C4-C5-C7-C8 -75°; C9-C10-C11-F12 -140°  0.7
3          C1-N2-C4-C5 70°; N2-C4-C5-Cl6 59°; C4-C5-C7-C8 108°; C9-C10-C11-F12 -25°     3.1
4          C1-N2-C4-C5 -58°; N2-C4-C5-Cl6 172°; C4-C5-C7-C8 119°; C9-C10-C11-F12 153°   4.6
5          C1-N2-C4-C5 168°; N2-C4-C5-Cl6 90°; C4-C5-C7-C8 -67°; C9-C10-C11-F12 43°     7.2

**CN(C)C[C@@H](Cl)c1ccc(F)cc1**

conformer  shape                                                   relative energy (kJ/mol)
1          C1-N2-C4-C5 -141°; N2-C4-C5-Cl6 172°; C4-C5-C7-C8 108°  0.0
2          C1-N2-C4-C5 -65°; N2-C4-C5-Cl6 -175°; C4-C5-C7-C8 -40°  0.9
3          C1-N2-C4-C5 -168°; N2-C4-C5-Cl6 58°; C4-C5-C7-C8 112°   2.2
4          C1-N2-C4-C5 76°; N2-C4-C5-Cl6 173°; C4-C5-C7-C8 119°    3.4
5          C1-N2-C4-C5 -70°; N2-C4-C5-Cl6 89°; C4-C5-C7-C8 123°    6.8

**COC(=O)[C@@H](Cl)CCC#N**

conformer  shape                                                                   relative energy (kJ/mol)
1          C1-O2-C3-O4 3°; O2-C3-C5-Cl6 77°; C3-C5-C7-C8 64°; C5-C7-C8-C9 58°      0.0
2          C1-O2-C3-O4 3°; O2-C3-C5-Cl6 75°; C3-C5-C7-C8 177°; C5-C7-C8-C9 -61°    0.1
3          C1-O2-C3-O4 -4°; O2-C3-C5-Cl6 169°; C3-C5-C7-C8 -56°; C5-C7-C8-C9 78°   3.7
4          C1-O2-C3-O4 -1°; O2-C3-C5-Cl6 146°; C3-C5-C7-C8 176°; C5-C7-C8-C9 -61°  4.1
5          C1-O2-C3-O4 3°; O2-C3-C5-Cl6 67°; C3-C5-C7-C8 -67°; C5-C7-C8-C9 -179°   4.2

18
COC(=O)[C@@H](Cl)CCC#N conformer 1, 0.0 kJ/mol
C -0.0413 -1.4941 2.7179
O 0.3139 -0.3466 1.9330
C 0.4239 -0.5800 0.6286
O 0.2048 -1.6397 0.0989
C 0.8609 0.6684 -0.1158
Cl 2.6164 0.8578 0.1695
C 0.5980 0.5761 -1.6048
C -0.8941 0.4689 -1.9343
C -1.6557 1.5991 -1.4008
N -2.2241 2.4983 -0.9479
H 0.7016 -2.2762 2.5894
H -1.0154 -1.8674 2.4142
H -0.0638 -1.1461 3.7430
H 0.3846 1.5388 0.3295
H 1.0221 1.4584 -2.0811
H 1.1032 -0.3035 -1.9985
H -1.0299 0.4410 -3.0141
H -1.3051 -0.4531 -1.5268

18
COC(=O)[C@@H](Cl)CCC#N conformer 2, 0.1 kJ/mol
C 2.2398 0.9322 2.4445
O 0.9732 0.5717 1.8757
C 0.9630 0.5030 0.5459
O 1.9231 0.6723 -0.1590
C -0.4248 0.1750 0.0297
Cl -1.4135 1.6626 0.1832
C -0.3850 -0.2945 -1.4085
C -1.7590 -0.7044 -1.9370
C -2.3182 -1.8130 -1.1625
N -2.7184 -2.6808 -0.5120
H 2.5582 1.8977 2.0618
H 2.0732 0.9759 3.5137
H 2.9871 0.1828 2.1992
H -0.8895 -0.5587 0.6854
H 0.0252 0.4974 -2.0315
H 0.3007 -1.1408 -1.4635
H -2.4525 0.1340 -1.8871
H -1.6825 -1.0124 -2.9781

18
COC(=O)[C@@H](Cl)CCC#N conformer 3, 3.7 kJ/mol
C -2.4424 -0.5589 0.9114
O -1.4613 0.4100 0.5002
C -0.2729 0.2756 1.0976
O -0.0202 -0.5117 1.9644
C 0.7010 1.2613 0.4658
Cl 2.1897 1.3508 1.4270
C 1.0219 0.9046 -0.9841
C 1.5819 -0.5092 -1.1721
C 0.5385 -1.5349 -1.1267
N -0.3098 -2.3200 -1.1093
H -2.6308 -0.4659 1.9770
H -3.3320 -0.3275 0.3382
H -2.0833 -1.5578 0.6820
H 0.2486 2.2494 0.4942
H 1.7578 1.6208 -1.3436
H 0.1137 1.0267 -1.5736
H 2.3268 -0.7294 -0.4074
H 2.0729 -0.5839 -2.1410

18
COC(=O)[C@@H](Cl)CCC#N conformer 4, 4.1 kJ/mol
C 2.0709 -2.2497 -1.0174
O 1.3196 -1.3701 -0.1675
C 1.2382 -0.1105 -0.6113
O 1.7467 0.2941 -1.6192
C 0.3427 0.6926 0.3140
Cl 0.9359 2.3635 0.4261
C -1.0817 0.6610 -0.2253
C -2.0823 1.3727 0.6842
C -2.1354 0.7517 2.0078
N -2.1384 0.2309 3.0399
H 2.0252 -3.2208 -0.5402
H 1.6262 -2.2821 -2.0080
H 3.0971 -1.9029 -1.0957
H 0.3857 0.2688 1.3142
H -1.0946 1.1300 -1.2085
H -1.3713 -0.3849 -0.3405
H -1.8074 2.4194 0.8034
H -3.0773 1.3363 0.2440

**COC(=O)[C@@H](Cl)CCN**

conformer  shape                                                                                      relative energy (kJ/mol)
1          C1-O2-C3-O4 3°; O2-C3-C5-Cl6 83°; C3-C5-C7-C8 66°; C5-C7-C8-N9 57°; C7-C8-N9-H18 71°       0.0
2          C1-O2-C3-O4 3°; O2-C3-C5-Cl6 77°; C3-C5-C7-C8 172°; C5-C7-C8-N9 -62°; C7-C8-N9-H18 168°    0.2
3          C1-O2-C3-O4 6°; O2-C3-C5-Cl6 6°; C3-C5-C7-C8 -69°; C5-C7-C8-N9 55°; C7-C8-N9-H18 66°       2.1
4          C1-O2-C3-O4 1°; O2-C3-C5-Cl6 -78°; C3-C5-C7-C8 70°; C5-C7-C8-N9 -60°; C7-C8-N9-H18 174°    3.8
5          C1-O2-C3-O4 -2°; O2-C3-C5-Cl6 142°; C3-C5-C7-C8 -180°; C5-C7-C8-N9 -53°; C7-C8-N9-H18 83°  4.7

19
COC(=O)[C@@H](Cl)CCN conformer 1, 0.0 kJ/mol
C 1.3924 -1.1893 2.6614
O 0.7313 -1.3811 1.4051
C -0.1092 -0.4003 1.0678
O -0.2806 0.6000 1.7157
C -0.8230 -0.7192 -0.2303
Cl -2.1994 -1.7866 0.2028
C -1.3300 0.5195 -0.9370
C -0.1944 1.4135 -1.4156
N 0.6986 0.6715 -2.3065
H 0.6604 -1.1226 3.4619
H 2.0269 -2.0579 2.7908
H 1.9839 -0.2781 2.6402
H -0.1675 -1.3043 -0.8659
H -1.9785 1.0764 -0.2620
H -1.9319 0.1962 -1.7882
H 0.3866 1.7501 -0.5576
H -0.6305 2.3051 -1.8768
H 0.2416 0.4907 -3.1911
H 1.5235 1.2165 -2.5146

19
COC(=O)[C@@H](Cl)CCN conformer 2, 0.2 kJ/mol
C -0.6316 -0.4411 -3.5301
O -0.8727 -0.0033 -2.1874
C -0.0836 -0.5738 -1.2725
O 0.7984 -1.3517 -1.5287
C -0.4393 -0.1102 0.1241
Cl -1.9344 -0.9897 0.5938
C 0.6713 -0.3795 1.1153
C 0.4011 0.2447 2.4739
N 0.3188 1.6996 2.3464
H -0.7724 -1.5160 -3.6034
H -1.3543 0.0854 -4.1415
H 0.3829 -0.1924 -3.8295
H -0.7085 0.9419 0.1124
H 1.5911 0.0391 0.6975
H 0.8248 -1.4541 1.2034
H 1.1733 -0.0894 3.1734
H -0.5550 -0.1150 2.8525
H -0.0509 2.1126 3.1906
H 1.2407 2.0932 2.2098

19
COC(=O)[C@@H](Cl)CCN conformer 3, 2.1 kJ/mol
C -1.1774 -1.3724 -2.3077
O -1.1327 -1.2677 -0.8814
C -1.0420 -0.0237 -0.4348
O -1.0958 0.9611 -1.1313
C -0.9597 0.1105 1.0770
Cl -0.8221 -1.4437 1.9364
C 0.1530 1.0677 1.4873
C 1.5539 0.5411 1.2281
N 1.7085 0.1685 -0.1754
H -0.2606 -0.9712 -2.7325
H -1.2677 -2.4316 -2.5168
H -2.0281 -0.8241 -2.7028
H -1.9160 0.5304 1.3839
H 0.0433 1.2942 2.5475
H -0.0095 1.9921 0.9300
H 1.7194 -0.3531 1.8275
H 2.2696 1.2982 1.5657
H 1.6551 0.9857 -0.7703
H 2.6089 -0.2621 -0.3306

19
COC(=O)[C@@H](Cl)CCN conformer 4, 3.8 kJ/mol
C 2.7429 0.0849 -0.2999
O 1.4911 0.0021 0.3875
C 0.7396 -1.0427 0.0207
O 1.0690 -1.8643 -0.7913
C -0.5532 -1.1131 0.8085
Cl -0.1263 -1.7978 2.4131
C -1.2932 0.1986 0.9942
C -1.8971 0.7070 -0.3060
N -0.8531 0.9340 -1.3014
H 3.2322 0.9696 0.0912
H 2.5752 0.1738 -1.3703
H 3.3383 -0.8030 -0.1043
H -1.1773 -1.8576 0.3228
H -0.6096 0.9367 1.4149
H -2.0890 0.0390 1.7214
H -2.5770 -0.0472 -0.7056
H -2.4974 1.5961 -0.0852
H -1.2565 1.1826 -2.1936
H -0.2586 1.7014 -1.0165

**COC(=O)[C@@H](Cl)Cc1ccc(C(F)(F)F)cc1**

conformer  shape                                                                                      relative energy (kJ/mol)
1          C1-O2-C3-O4 1°; O2-C3-C5-Cl6 93°; C3-C5-C7-C8 68°; C5-C7-C8-C9 83°; C10-C11-C12-F13 112°   0.0
2          C1-O2-C3-O4 2°; O2-C3-C5-Cl6 97°; C3-C5-C7-C8 67°; C5-C7-C8-C9 83°; C10-C11-C12-F13 -29°   0.0
3          C1-O2-C3-O4 -1°; O2-C3-C5-Cl6 -73°; C3-C5-C7-C8 59°; C5-C7-C8-C9 79°; C10-C11-C12-F13 11°  4.0
4          C1-O2-C3-O4 2°; O2-C3-C5-Cl6 -13°; C3-C5-C7-C8 -57°; C5-C7-C8-C9 89°; C10-C11-C12-F13 87°  4.8
5          C1-O2-C3-O4 3°; O2-C3-C5-Cl6 80°; C3-C5-C7-C8 175°; C5-C7-C8-C9 98°; C10-C11-C12-F13 148°  5.0